## Electron affinities of radicals, calculated (isolated molecules, 298.15 K, ±0.6 kcal/mol)

radical: anion, electron affinity (kcal/mol)
[NH]S(=O)(=O)c1conc1OC1(N)CCCCO1: [NH-]S(=O)(=O)c1conc1OC1(N)CCCCO1, 86.8